## Deprotonation enthalpies, computed (isolated molecules, 298.15 K, from a machine-learned potential, ±2 kJ/mol)

### OB(O)CCOC1CC1

ion formed: atom | deprotonation enthalpy (kJ/mol)
[O-]B(O)CCOC1CC1: O | 1499

### CSCNc1cccc(C)c1

CSC[N-]c1cccc(C)c1: N | 1495

### C#CN(O)c1ccco1

C#CN([O-])c1ccco1: O | 1470
[C-]#CN(O)c1ccco1: C | 1536

### NC(=O)C=CCCO

[NH-]C(=O)C=CCCO: N | 1474

### CC(=O)C1COC(Cc2ccccc2)C1

[CH2-]C(=O)C1COC(Cc2ccccc2)C1: C | 1511
CC(=O)[C-]1COC(Cc2ccccc2)C1: C | 1516